One bond to hydrogen stretched or pressed: computed positions (Å) and forces (eV/Å, ±0.009); atoms in the order of the SMILES, hydrogens last

| molecule | bond | relaxed length (Å) | length (Å) | force on H, away from its neighbour (eV/Å) | energy above the relaxed shape (eV) |
| --- | --- | --- | --- | --- | --- |
| CC(=O)[C@@H]1CC[C@H]1N | C1–H9 | 1.090 | 1.198 | -2.629 | 0.158 |
| c1ccc(Oc2ccco2)cc1 | C7–H16 | 1.074 | 1.289 | -4.404 | 0.576 |
| N#C[C@H]1CC[C@H]([N+](=O)[O-])CC1 | C3–H12 | 1.093 | 1.005 | 3.673 | 0.149 |
| N#C[C@@H](CC1CCC1)c1ccco1 | C7–H20 | 1.087 | 1.000 | 3.761 | 0.151 |
| C[S@@](=O)C[C@@H](F)CC=O | C7–H17 | 1.094 | 1.007 | 3.616 | 0.144 |
| C=C(C)/C=C\c1cccc(OC)c1 | C1–H14 | 1.082 | 1.406 | -4.776 | 1.045 |

## CC(=O)[C@@H]1CC[C@H]1N

19
positions, forces
C -2.485 0.039 -0.532 1.065 -0.014 -2.067
C -1.512 0.432 0.547 0.103 -0.029 -0.104
O -1.756 1.297 1.362 -0.039 0.009 -0.009
C -0.185 -0.274 0.516 -0.004 0.011 0.015
C 0.865 0.024 1.598 -0.016 -0.009 0.022
C 1.948 0.004 0.498 -0.031 -0.017 -0.023
C 0.827 0.256 -0.539 -0.001 -0.019 0.004
N 0.798 -0.366 -1.840 -0.009 0.028 0.003
H -1.927 0.013 -1.592 -1.198 0.044 2.340
H -3.324 0.729 -0.550 0.037 -0.001 -0.074
H -2.847 -0.971 -0.334 0.047 -0.008 -0.092
H -0.323 -1.346 0.358 -0.002 -0.006 -0.002
H 0.705 1.021 2.003 0.004 -0.003 -0.001
H 0.956 -0.687 2.414 0.002 0.005 -0.005
H 2.357 -0.998 0.366 0.005 -0.002 0.001
H 2.762 0.722 0.555 0.024 0.020 0.001
H 0.676 1.330 -0.666 -0.004 0.008 -0.004
H 1.421 0.103 -2.483 0.007 0.003 -0.011
H 1.098 -1.330 -1.780 0.008 -0.021 0.006

## c1ccc(Oc2ccco2)cc1

20
positions, forces
C 0.554 -1.122 3.004 -0.007 0.021 0.002
C 0.717 -1.589 1.707 0.000 0.000 -0.007
C 0.413 -0.781 0.615 -0.016 0.016 -0.001
C -0.058 0.503 0.846 0.009 0.009 -0.018
O -0.362 1.391 -0.174 -0.018 -0.017 -0.001
C -0.362 0.909 -1.427 0.121 0.118 0.170
C 0.488 1.091 -2.463 3.480 2.187 0.001
C -0.086 0.360 -3.555 0.134 0.030 -0.143
C -1.224 -0.201 -3.085 -0.024 0.003 0.034
O -1.414 0.130 -1.773 0.015 0.006 -0.013
C -0.229 0.989 2.136 0.001 0.000 0.016
C 0.081 0.170 3.213 0.002 0.005 -0.022
H 0.793 -1.756 3.844 0.002 -0.012 0.014
H 1.083 -2.590 1.533 0.006 -0.018 0.001
H 0.539 -1.147 -0.394 0.006 0.001 0.000
H 1.577 1.781 -2.441 -3.723 -2.352 -0.039
H 0.301 0.265 -4.554 -0.005 0.009 0.010
H -1.981 -0.824 -3.522 0.017 0.004 -0.007
H -0.598 1.994 2.275 0.005 -0.010 -0.004
H -0.050 0.544 4.219 -0.002 0.002 0.007

## N#C[C@H]1CC[C@H]([N+](=O)[O-])CC1

21
positions, forces
N -2.618 -2.037 2.429 -0.016 -0.017 0.016
C -1.796 -1.667 1.706 -0.052 0.058 0.035
C -0.767 -1.162 0.794 -1.841 2.725 1.076
C -1.413 -0.478 -0.418 -0.032 0.069 0.027
C -0.341 0.053 -1.364 -0.024 -0.008 0.009
C 0.582 1.004 -0.621 0.022 0.023 0.010
N 1.649 1.491 -1.559 -0.030 0.002 0.009
O 1.716 2.693 -1.764 0.006 0.010 -0.003
O 2.382 0.649 -2.055 0.016 -0.009 -0.007
C 1.241 0.332 0.573 -0.021 -0.016 0.008
C 0.174 -0.198 1.524 -0.040 0.077 0.051
H -0.236 -1.953 0.474 1.955 -2.876 -1.181
H -2.060 -1.180 -0.943 0.003 -0.005 0.006
H -2.045 0.339 -0.064 0.001 -0.006 -0.020
H 0.254 -0.770 -1.760 0.012 -0.003 -0.006
H -0.805 0.564 -2.207 0.000 0.001 -0.005
H 0.055 1.907 -0.319 0.002 -0.017 -0.008
H 1.889 1.039 1.091 0.000 0.006 -0.001
H 1.863 -0.487 0.210 0.012 -0.008 -0.010
H 0.642 -0.701 2.369 0.004 -0.004 -0.008
H -0.416 0.628 1.930 0.022 -0.002 0.001

## N#C[C@@H](CC1CCC1)c1ccco1

26
positions, forces
N -1.076 4.006 -0.251 0.011 -0.052 -0.007
C -0.888 2.866 -0.318 -0.016 0.058 0.005
C -0.615 1.424 -0.396 -0.001 0.006 0.005
C 0.809 1.126 0.108 -0.018 -0.027 0.027
C 1.156 -0.337 -0.049 0.000 0.037 0.013
C 1.262 -0.928 -1.474 0.002 0.009 0.049
C 2.451 -1.779 -0.977 -2.775 0.420 2.206
C 2.617 -0.779 0.188 -0.061 -0.007 0.004
C -1.653 0.642 0.338 -0.003 -0.005 0.043
C -2.590 -0.253 -0.059 0.015 0.014 0.002
C -3.252 -0.693 1.133 -0.008 -0.006 -0.005
C -2.663 -0.029 2.155 0.002 0.004 0.008
O -1.680 0.791 1.691 0.000 -0.004 -0.039
H -0.687 1.137 -1.447 0.004 -0.005 -0.011
H 1.511 1.737 -0.462 0.009 0.010 -0.007
H 0.881 1.430 1.154 0.001 0.001 -0.016
H 0.484 -0.953 0.551 0.000 0.001 0.005
H 1.595 -0.166 -2.182 0.008 -0.001 -0.005
H 0.396 -1.443 -1.885 -0.025 -0.008 -0.003
H 3.224 -1.910 -1.597 2.912 -0.450 -2.337
H 2.114 -2.750 -0.618 -0.061 0.003 0.055
H 2.880 -1.168 1.169 -0.001 0.005 0.016
H 3.309 0.021 -0.078 0.008 0.001 -0.006
H -2.784 -0.559 -1.072 -0.001 0.001 0.007
H -4.056 -1.402 1.214 -0.002 -0.001 0.001
H -2.816 -0.019 3.218 -0.001 -0.002 -0.009

## C[S@@](=O)C[C@@H](F)CC=O

18
positions, forces
C -1.059 2.230 -1.431 0.004 0.002 -0.012
S 0.299 1.484 -0.527 -0.002 0.002 0.020
O 0.022 1.718 0.915 0.001 0.006 -0.011
C -0.194 -0.222 -0.870 -0.029 -0.038 -0.005
C 0.767 -1.246 -0.299 -0.078 0.063 -0.020
F 1.966 -1.159 -1.004 0.026 -0.006 -0.004
C 1.090 -1.100 1.174 -2.226 2.406 -0.832
C -0.111 -1.256 2.063 -0.049 0.056 -0.056
O -1.182 -1.668 1.683 -0.005 -0.006 0.016
H -0.971 1.991 -2.489 0.000 0.001 0.009
H -1.997 1.865 -1.017 -0.001 -0.002 -0.003
H -0.976 3.303 -1.283 -0.003 0.003 0.002
H -0.239 -0.344 -1.953 -0.003 0.007 0.002
H -1.184 -0.361 -0.433 0.024 0.009 -0.012
H 0.354 -2.236 -0.491 0.005 0.005 0.005
H 1.554 -0.138 1.387 -0.052 0.053 -0.025
H 1.753 -1.813 1.432 2.388 -2.560 0.906
H 0.045 -0.988 3.119 -0.002 -0.003 0.021

## C=C(C)/C=C\c1cccc(OC)c1

27
positions, forces
C -0.201 0.044 -3.911 2.999 1.937 -1.961
C -0.090 -0.254 -2.607 0.407 0.227 -0.103
C 1.153 0.107 -1.845 0.042 0.039 0.024
C -1.195 -0.977 -1.971 -0.046 -0.009 -0.068
C -1.366 -1.340 -0.688 0.036 0.014 -0.029
C -0.504 -1.029 0.476 0.018 -0.019 -0.017
C 0.292 -2.014 1.051 0.007 -0.009 0.016
C 1.090 -1.707 2.152 -0.023 -0.004 -0.031
C 1.088 -0.433 2.692 0.016 0.022 0.043
C 0.273 0.552 2.132 -0.018 -0.014 -0.026
O 0.325 1.772 2.731 0.010 -0.021 0.001
C -0.499 2.786 2.193 -0.015 0.011 -0.013
C -0.522 0.256 1.029 0.008 0.050 0.034
H 0.828 0.712 -4.598 -3.498 -2.268 2.331
H -1.086 -0.223 -4.473 0.160 0.133 -0.205
H 1.905 0.502 -2.528 -0.059 -0.027 0.012
H 1.566 -0.761 -1.333 0.002 -0.023 0.021
H 0.953 0.855 -1.080 -0.006 -0.013 -0.012
H -1.971 -1.285 -2.663 -0.025 -0.012 -0.001
H -2.248 -1.931 -0.465 -0.013 -0.001 -0.006
H 0.300 -3.010 0.631 0.002 0.002 -0.003
H 1.719 -2.470 2.588 0.003 -0.002 0.008
H 1.699 -0.178 3.546 -0.009 -0.007 -0.019
H -1.554 2.509 2.249 0.007 0.001 -0.004
H -0.237 3.002 1.155 -0.002 -0.003 0.013
H -0.324 3.668 2.800 0.003 0.000 -0.002
H -1.155 1.005 0.578 -0.001 -0.003 -0.001